# Conformers, computed (isolated molecules, atoms numbered as in the SMILES, hydrogens last, from a machine-learned potential, ±0.004 eV)

## C[Si](C)(C)c1cn[nH]c1Oc1ccccc1

| conformer | shape | relative energy (eV) |
| --- | --- | --- |
| 1 | C1-Si2-C5-C6 -94°; N8-C9-O10-C11 111°; C9-O10-C11-C12 162° | 0.000 |
| 2 | C1-Si2-C5-C6 -13°; N8-C9-O10-C11 -116°; C9-O10-C11-C12 30° | 0.002 |
| 3 | C1-Si2-C5-C6 -109°; N8-C9-O10-C11 -92°; C9-O10-C11-C12 -175° | 0.015 |

## C[Si](C)(C)c1cnc(CN)nc1

| conformer | shape | relative energy (eV) |
| --- | --- | --- |
| 1 | C1-Si2-C5-C6 -121°; N7-C8-C9-N10 -147°; C8-C9-N10-H25 65° | 0.000 |
| 2 | C1-Si2-C5-C6 126°; N7-C8-C9-N10 32°; C8-C9-N10-H25 -166° | 0.027 |

## C[Si](C)(C)c1cnc(CN[C@H](CO)C2CC2)c2cc(C#N)ccc12

| conformer | shape | relative energy (eV) |
| --- | --- | --- |
| 1 | C1-Si2-C5-C6 -119°; N7-C8-C9-N10 -16°; C8-C9-N10-C11 -73°; C9-N10-C11-C12 -80°; N10-C11-C12-O13 -52°; hydrogen bond O13-H···N10 2.17 Å | 0.000 |
| 2 | C1-Si2-C5-C6 -118°; N7-C8-C9-N10 100°; C8-C9-N10-C11 -179°; C9-N10-C11-C12 -80°; N10-C11-C12-O13 -51°; hydrogen bond O13-H···N10 2.14 Å | 0.036 |
| 3 | C1-Si2-C5-C6 -1°; N7-C8-C9-N10 132°; C8-C9-N10-C11 -78°; C9-N10-C11-C12 -162°; N10-C11-C12-O13 58°; hydrogen bond N10-H···O13 2.20 Å | 0.042 |
| 4 | C1-Si2-C5-C6 -120°; N7-C8-C9-N10 -109°; C8-C9-N10-C11 100°; C9-N10-C11-C12 -62°; N10-C11-C12-O13 85°; hydrogen bond O13-H···N7 1.90 Å | 0.044 |
| 5 | C1-Si2-C5-C6 2°; N7-C8-C9-N10 -122°; C8-C9-N10-C11 68°; C9-N10-C11-C12 51°; N10-C11-C12-O13 53° | 0.095 |

## C[Si](C)(C)c1cnc(CO[C@]2([Si](C)(C)CC(=O)O)C[C@H]2[N+](=O)[O-])s1

| conformer | shape | relative energy (eV) |
| --- | --- | --- |
| 1 | C1-Si2-C5-C6 -116°; N7-C8-C9-O10 -123°; C8-C9-O10-C11 156°; C9-O10-C11-Si12 -75°; O10-C11-Si12-C13 -135° | 0.000 |
| 2 | C1-Si2-C5-C6 -122°; N7-C8-C9-O10 -74°; C8-C9-O10-C11 117°; C9-O10-C11-Si12 93°; O10-C11-Si12-C13 -25° | 0.019 |
| 3 | C1-Si2-C5-C6 -2°; N7-C8-C9-O10 -167°; C8-C9-O10-C11 -175°; C9-O10-C11-Si12 -73°; O10-C11-Si12-C13 -140° | 0.041 |
| 4 | C1-Si2-C5-C6 -1°; N7-C8-C9-O10 -105°; C8-C9-O10-C11 171°; C9-O10-C11-Si12 -73°; O10-C11-Si12-C13 -138° | 0.058 |
| 5 | C1-Si2-C5-C6 -8°; N7-C8-C9-O10 -105°; C8-C9-O10-C11 106°; C9-O10-C11-Si12 98°; O10-C11-Si12-C13 86° | 0.086 |